## Effects of one substituent, calculated (isolated molecules, 298.15 K, machine-learned potential, ±0.02 eV)

### Bond dissociation enthalpy

| substituent | molecule | product | bond dissociation enthalpy (eV) |
| --- | --- | --- | --- |
| 4-nitrophenyl | CS(=O)(=O)C(=C=O)Cc1ccc([N+](=O)[O-])cc1 | CS(=O)(=O)C(=C=O)[CH]c1ccc([N+](=O)[O-])cc1 + [H] | 3.604 |
| 4-chlorophenyl | CS(=O)(=O)C(=C=O)Cc1ccc(Cl)cc1 | CS(=O)(=O)C(=C=O)[CH]c1ccc(Cl)cc1 + [H] | 3.636 |
| acetamido | CC(=O)NCC(=C=O)S(C)(=O)=O | CC(=O)N[CH]C(=C=O)S(C)(=O)=O + [H] | 3.786 |
| cyclopropyl | CS(=O)(=O)C(=C=O)CC1CC1 | CS(=O)(=O)C(=C=O)[CH]C1CC1 + [H] | 3.973 |
| cyanomethyl | CS(=O)(=O)C(=C=O)CCC#N | CS(=O)(=O)C(=C=O)[CH]CC#N + [H] | 4.048 |

| substituent | molecule | product | bond dissociation enthalpy (eV) |
| --- | --- | --- | --- |
| aminomethyl | NCCNC(=O)c1cccc(C2CC2)c1 | NCCNC(=O)c1cc[c]c(C2CC2)c1 + [H] | 4.863 |
| acetoxy | CC(=O)OCNC(=O)c1cccc(C2CC2)c1 | CC(=O)OCNC(=O)c1cc[c]c(C2CC2)c1 + [H] | 4.864 |
| carboxy | O=C(O)CNC(=O)c1cccc(C2CC2)c1 | O=C(O)CNC(=O)c1cc[c]c(C2CC2)c1 + [H] | 4.869 |
| methylsulfonyl | CS(=O)(=O)CNC(=O)c1cccc(C2CC2)c1 | CS(=O)(=O)CNC(=O)c1cc[c]c(C2CC2)c1 + [H] | 4.882 |
| methoxy | COCNC(=O)c1cccc(C2CC2)c1 | COCNC(=O)c1cc[c]c(C2CC2)c1 + [H] | 4.886 |

### Deprotonation enthalpy

| substituent | molecule | product | deprotonation enthalpy (eV) |
| --- | --- | --- | --- |
| formyl | CS(=O)(=O)CS(=O)(=O)NCC=O | CS(=O)(=O)CS(=O)(=O)[N-]CC=O | 14.252 |
| methylthio | CSCNS(=O)(=O)CS(C)(=O)=O | CSC[N-]S(=O)(=O)CS(C)(=O)=O | 14.342 |
| benzyl | CS(=O)(=O)CS(=O)(=O)NCCc1ccccc1 | CS(=O)(=O)CS(=O)(=O)[N-]CCc1ccccc1 | 14.410 |
| ethyl | CCCNS(=O)(=O)CS(C)(=O)=O | CCC[N-]S(=O)(=O)CS(C)(=O)=O | 14.499 |
| methyl | CCNS(=O)(=O)CS(C)(=O)=O | CC[N-]S(=O)(=O)CS(C)(=O)=O | 14.571 |